**Deprotonation enthalpies, calculated (gas phase, 298.15 K, ±0.5 kcal/mol)**

COC(=O)CNC(=O)NCOC(C)=O:

ion formed: atom | deprotonation enthalpy (kcal/mol)
COC(=O)C[N-]C(=O)NCOC(C)=O: N | 351.0
COC(=O)CNC(=O)[N-]COC(C)=O: N | 351.2
COC(=O)[CH-]NC(=O)NCOC(C)=O: C | 360.7
[CH2-]C(=O)OCNC(=O)NCC(=O)OC: C | 361.3

C#CCNCCN:

[C-]#CCNCCN: C | 375.3
C#CC[N-]CCN: N | 380.5
C#CCNCC[NH-]: N | 389.8

Cc1cc2ccc(S)cc2o1:

Cc1cc2ccc([S-])cc2o1: S | 339.3

CCCNCS:

CCCNC[S-]: S | 351.7

C#CC(C)CCC(C)C:

[C-]#CC(C)CCC(C)C: C | 378.1

CC(=O)OCOC(=O)C(O)Cl:

[CH2-]C(=O)OCOC(=O)C(O)Cl: C | 356.0
CC(=O)OCOC(=O)[C-](O)Cl: C | 358.8

O=C(Cc1ccc([N+](=O)[O-])cc1)C(O)CO:

O=C([CH-]c1ccc([N+](=O)[O-])cc1)C(O)CO: C | 322.1
O=C(Cc1ccc([N+](=O)[O-])cc1)C([O-])CO: O | 342.7
O=C(Cc1ccc([N+](=O)[O-])cc1)C(O)C[O-]: O | 343.6
O=C(Cc1ccc([N+](=O)[O-])cc1)[C-](O)CO: C | 343.9

CC(=O)C(CF)CC=O:

CC(=O)C([CH-]C=O)CF: C | 347.8
CC(=O)[C-](CF)CC=O: C | 347.8
[CH2-]C(=O)C(CF)CC=O: C | 356.3

COC(=O)c1cc(CO)[nH]n1:

COC(=O)c1cc(CO)[n-]n1: N | 336.5
COC(=O)c1cc(C[O-])[nH]n1: O | 354.0